Reaction enthalpies from bond strengths, calculated (isolated molecules, 298.15 K, bond dissociation enthalpies in kcal/mol, from a machine-learned potential, ±0.5 kcal/mol):

COCCN=CC(C)=O + O -> CO + CC(=O)C=NCCO
Broken: C-O in COCCN=CC(C)=O 84.2, O-H in O 118.6
Formed: C-O in CO 91.8, O-H in CC(=O)C=NCCO 106.4
ΔH = 202.8 - 198.2 = 4.6 kcal/mol